## Conformers, calculated (gas phase, atoms numbered as in the SMILES, hydrogens last, machine-learned potential, ±0.4 kJ/mol)

### C=CC[C@@H](C=C)S/C=C\C(C)(C)C

| conformer | shape | relative energy (kJ/mol) |
| --- | --- | --- |
| 1 | C1-C2-C3-C4 124°; C2-C3-C4-C5 174°; C3-C4-C5-C6 9°; C3-C4-S7-C8 -63°; C4-S7-C8-C9 154° | 0.0 |
| 2 | C1-C2-C3-C4 -115°; C2-C3-C4-C5 174°; C3-C4-C5-C6 9°; C3-C4-S7-C8 -63°; C4-S7-C8-C9 155° | 0.1 |
| 3 | C1-C2-C3-C4 127°; C2-C3-C4-C5 178°; C3-C4-C5-C6 -123°; C3-C4-S7-C8 177°; C4-S7-C8-C9 -178° | 1.5 |
| 4 | C1-C2-C3-C4 126°; C2-C3-C4-C5 177°; C3-C4-C5-C6 -122°; C3-C4-S7-C8 178°; C4-S7-C8-C9 167° | 1.9 |
| 5 | C1-C2-C3-C4 121°; C2-C3-C4-C5 175°; C3-C4-C5-C6 7°; C3-C4-S7-C8 88°; C4-S7-C8-C9 -158° | 6.9 |

### C[C@@H](N[C@@]12CCC[C@@]13OC[C@H]3C2)[C@H]1OCN[C@H]1Cl

| conformer | shape | relative energy (kJ/mol) |
| --- | --- | --- |
| 1 | C1-C2-N3-C4 -76°; C2-N3-C4-C5 69°; C1-C2-C13-O14 54° | 0.0 |
| 2 | C1-C2-N3-C4 -116°; C2-N3-C4-C5 29°; C1-C2-C13-O14 57° | 1.9 |
| 3 | C1-C2-N3-C4 -77°; C2-N3-C4-C5 -49°; C1-C2-C13-O14 54° | 3.4 |
| 4 | C1-C2-N3-C4 19°; C2-N3-C4-C5 74°; C1-C2-C13-O14 57° | 10.0 |
| 5 | C1-C2-N3-C4 -52°; C2-N3-C4-C5 92°; C1-C2-C13-O14 170°; hydrogen bond N3-H···O9 2.18 Å | 12.6 |